Geometry of C[C@]1(NC[C@H]2[C@H]3CCC[C@@H]3C[C@@H]2NN)CCC[C@H]1C(N)=O, C16H30N4O (computed, isolated molecules, Å, at the energy minimum):

Rotational constants (GHz): 0.535, 0.189, 0.158

51
C[C@]1(NC[C@H]2[C@H]3CCC[C@@H]3C[C@@H]2NN)CCC[C@H]1C(N)=O C16H30N4O
C -1.4186 -1.8659 -2.3605
H 2.1321 1.9763 4.2017
H -0.2708 1.7842 -3.3738
H -0.3948 -3.4037 -0.3118
C 0.0239 -3.4368 -1.3190
C 1.0055 3.2721 1.6568
C 0.6277 2.1620 2.6198
H -0.9151 -0.5241 -3.9618
N 0.3386 1.2485 -2.7629
C -0.2094 1.0242 2.0023
H -1.3024 -3.0987 -4.1145
H -0.8350 0.3214 3.9266
C -0.9296 -4.2216 -2.2685
N 1.0146 2.1178 -1.8507
H -0.3662 -4.8842 -2.9238
C -1.7082 -3.1595 -3.1025
C 0.3843 -0.7321 -1.2351
H -2.1364 1.8375 2.5640
C 1.8067 1.4448 3.3064
H -1.0013 -0.8727 0.4005
H -2.2261 0.5800 1.3370
H -2.0335 -1.8381 -1.4518
H 1.8893 -0.7118 3.0908
H -2.7678 -3.3964 -3.1850
C -0.1550 -0.0037 3.1363
H 0.0071 2.6440 3.3835
H 2.8113 3.5671 2.6131
H -0.4802 -0.9921 2.8133
O 0.3036 3.6130 0.7171
H -1.6120 -4.8494 -1.6973
H 0.6154 -2.0898 -2.8609
N 0.5506 0.5145 0.8611
H 2.4573 4.6463 1.3101
C -1.6433 1.4372 1.6763
H 1.8066 2.5202 -2.3300
C -1.3963 -0.4810 -2.9803
H 1.4353 -0.4716 -1.3648
C 0.0783 -0.7251 0.2570
H -1.6526 2.2029 0.9048
H 0.5753 -1.5757 0.7323
C 1.2949 0.0233 3.6290
C -0.4859 0.3083 -2.0105
H -2.3757 -0.0168 -3.0952
H 1.0091 -3.8963 -1.2522
H 0.6377 1.2299 0.1466
H 0.4201 2.8697 -1.5128
C 0.0291 -2.0454 -1.9340
H -1.1134 0.8458 -1.2836
H 2.6506 1.3807 2.6216
H 1.3654 -0.2077 4.6906
N 2.1590 3.9288 1.9453